Conformers of Fc1ccc(COC(=S)CC(F)(F)F)cc1 (computed, gas phase, atoms numbered as in the SMILES, hydrogens last, ±0.004 eV):

| conformer | shape | relative energy (eV) |
| --- | --- | --- |
| 1 | C4-C5-C6-O7 -130°; C5-C6-O7-C8 78°; C6-O7-C8-S9 6°; O7-C8-C10-C11 80°; C8-C10-C11-F12 179° | 0.000 |
| 2 | C4-C5-C6-O7 -115°; C5-C6-O7-C8 -176°; C6-O7-C8-S9 -4°; O7-C8-C10-C11 -81°; C8-C10-C11-F12 61° | 0.006 |
| 3 | C4-C5-C6-O7 70°; C5-C6-O7-C8 -176°; C6-O7-C8-S9 -3°; O7-C8-C10-C11 -79°; C8-C10-C11-F12 -60° | 0.007 |
| 4 | C4-C5-C6-O7 -52°; C5-C6-O7-C8 175°; C6-O7-C8-S9 4°; O7-C8-C10-C11 80°; C8-C10-C11-F12 61° | 0.007 |
| 5 | C4-C5-C6-O7 -61°; C5-C6-O7-C8 -84°; C6-O7-C8-S9 -2°; O7-C8-C10-C11 75°; C8-C10-C11-F12 -63° | 0.020 |